## Geometry and vibrations (calculated, isolated molecules, Å, at the energy minimum)

### O=C(O)/C=N/OC(=O)CB(O)O, C4H6BNO6

18
C4H6BNO6
C 2.0649 -0.2541 -1.8666
C 3.0553 -1.2635 -2.3535
O 3.7086 -1.0679 -3.3389
H 1.9449 0.6679 -2.4223
O -0.0726 -0.8632 1.2710
O 3.1539 -2.3759 -1.6221
C -0.1955 0.1625 0.6633
O -3.5789 1.6449 1.4055
O 0.5315 0.4636 -0.4677
H -4.3877 1.2839 1.7755
N 1.4178 -0.5553 -0.8141
O -2.7233 -0.4414 2.0766
H -1.2148 1.9760 0.1625
H 2.5347 -2.3125 -0.8793
B -2.5417 0.7763 1.5157
H -0.6663 1.8304 1.8191
C -1.1265 1.2799 0.9918
H -1.9043 -0.9517 2.0835

Frequencies (harmonic, cm-1): 23, 36, 66, 82, 101, 164, 184, 242, 291, 307, 348, 424, 434, 497, 548, 596, 622, 637, 676, 732, 736, 766, 811, 880, 908, 969, 983, 998, 1034, 1093, 1111, 1173, 1246, 1296, 1315, 1383, 1406, 1447, 1470, 1668, 1819, 1839, 3042, 3139, 3185, 3699, 3753, 3854
Zero-point energy: 323.2 kJ/mol
Entropy at 298.15 K (vibrations below 60 cm^-1 counted as 60): 461.7 J/(mol K)
Rotational constants (GHz): 3.212, 0.311, 0.292

### C=C(CO/C=C/CN)c1ccc(N)cc1, C12H16N2O

31
C12H16N2O
H 3.0715 1.1925 2.0360
N -2.3069 -4.3727 -2.7556
C 1.2582 1.0512 0.8904
H -3.0753 -2.3845 -3.0724
H 2.4285 3.2274 3.2338
C 1.6559 -0.1653 0.1527
C 2.9322 -0.4858 -0.0944
H -3.5435 -3.1986 -1.5849
H -1.4556 -0.7434 -2.8892
H -1.5743 -4.2734 -3.4463
H 3.7503 0.1565 0.1983
H -3.0815 -4.8399 -3.2079
H -1.3331 3.2380 1.1930
C 0.5722 -1.0882 -0.3251
C -1.0586 -1.2402 -2.0132
C -1.5750 -2.3899 -1.5702
C 1.7480 2.7912 2.5137
O -0.0291 -0.5306 -1.4923
H -0.8352 4.7207 3.0327
H -0.1960 -1.2176 0.4434
H 0.6296 4.7210 3.8179
C -0.3646 2.7913 1.3784
H 0.9893 -2.0675 -0.5704
H 3.1799 -1.4006 -0.6138
H -0.6777 1.2157 -0.0248
C -2.7144 -3.0490 -2.2785
C 0.0069 1.6431 0.6937
H -1.1725 -2.9036 -0.7086
C 2.1129 1.6463 1.8245
C 0.5019 3.3840 2.2966
N 0.1560 4.5718 2.9426

Frequencies (harmonic, cm-1): 25, 33, 53, 94, 107, 117, 137, 198, 217, 260, 278, 288, 305, 344, 363, 383, 416, 452, 471, 500, 530, 606, 622, 646, 673, 702, 742, 761, 814, 829, 844, 853, 854, 924, 929, 959, 965, 978, 979, 1004, 1032, 1037, 1049, 1095, 1141, 1150, 1161, 1171, 1206, 1225, 1265, 1289, 1310, 1312, 1321, 1352, 1360, 1371, 1415, 1430, 1451, 1470, 1516, 1518, 1560, 1623, 1652, 1656, 1673, 1682, 1705, 2985, 3014, 3058, 3068, 3152, 3170, 3172, 3184, 3192, 3199, 3207, 3241, 3498, 3566, 3588, 3669
Zero-point energy: 690.3 kJ/mol
Entropy at 298.15 K (vibrations below 60 cm^-1 counted as 60): 515.6 J/(mol K)
Rotational constants (GHz): 1.340, 0.227, 0.201